Enthalpies of homolysis (computed, gas phase, 298.15 K, ±1.9 kJ/mol):

NCN1CCC(O)C1:

bond	radicals formed	enthalpy of homolysis (kJ/mol)
C-N	[CH2]N + OC1CC[N]C1	314
C-N	amino radical, [NH2] + [CH2]N1CCC(O)C1	342
C-H	NCN1[CH]C(O)CC1 + hydrogen atom, [H]	379
C-H	NCN1[CH]CC(O)C1 + hydrogen atom, [H]	379
C-H	N[CH]N1CCC(O)C1 + hydrogen atom, [H]	385
C-O	NCN1C[CH]CC1 + hydroxyl radical, [OH]	397
C-H	NCN1CC[C](O)C1 + hydrogen atom, [H]	403
C-H	NCN1C[CH]C(O)C1 + hydrogen atom, [H]	412
N-H	[NH]CN1CCC(O)C1 + hydrogen atom, [H]	425
O-H	NCN1CCC([O])C1 + hydrogen atom, [H]	446

NCN1CCC(S)C1:

bond	radicals formed	enthalpy of homolysis (kJ/mol)
C-S	NCN1C[CH]CC1 + sulfanyl radical, [SH]	303
C-N	[CH2]N + SC1CC[N]C1	310
C-N	amino radical, [NH2] + [CH2]N1CCC(S)C1	337
S-H	NCN1CCC([S])C1 + hydrogen atom, [H]	367
C-H	NCN1[CH]C(S)CC1 + hydrogen atom, [H]	379
C-H	NCN1[CH]CC(S)C1 + hydrogen atom, [H]	379
C-H	NCN1CC[C](S)C1 + hydrogen atom, [H]	386
C-H	N[CH]N1CCC(S)C1 + hydrogen atom, [H]	386
C-H	NCN1C[CH]C(S)C1 + hydrogen atom, [H]	402
N-H	[NH]CN1CCC(S)C1 + hydrogen atom, [H]	424